Calculated positions (Å), a relaxed molecule. Atoms in the order of the SMILES, hydrogens last

atom	x (Å)	y (Å)	z (Å)
C1	-2.309	-0.431	0.703
C2	-1.377	0.467	1.018
C3	0.048	0.136	1.336
C4	1.031	0.718	0.309
C5	0.852	0.117	-1.043
N6	1.812	-0.535	-1.569
O7	1.439	-1.031	-2.829
H8	-3.323	-0.136	0.475
H9	-2.079	-1.488	0.668
H10	-1.641	1.520	1.037
H11	0.303	0.539	2.317
H12	0.174	-0.947	1.385
H13	2.057	0.549	0.631
H14	0.876	1.798	0.244
H15	-0.095	0.215	-1.569
H16	2.233	-1.488	-3.114

SMILES: C=CCC/C=N/O